Electron affinities of radicals (computed, gas phase, 298.15 K, ±3 kJ/mol):

| radical | anion | electron affinity (kJ/mol) |
| --- | --- | --- |
| C=Cc1cccc([N]C(=O)CN)c1 | C=Cc1cccc([N-]C(=O)CN)c1 | 278.3 |
| C=Cc1cccc(NC(=O)[CH]N)c1 | C=Cc1cccc(NC(=O)[CH-]N)c1 | 124.2 |
| C=Cc1cccc([N]C(=O)CNC(C)=O)c1 | C=Cc1cccc([N-]C(=O)CNC(C)=O)c1 | 308.9 |
| C=Cc1cccc(NC(=O)[CH]NC(C)=O)c1 | C=Cc1cccc(NC(=O)[CH-]NC(C)=O)c1 | 180.5 |
| C=Cc1cccc(NC(=O)C[N]C(C)=O)c1 | C=Cc1cccc(NC(=O)C[N-]C(C)=O)c1 | 340.6 |
| [CH2]C(=O)NCC(=O)Nc1cccc(C=C)c1 | C=Cc1cccc(NC(=O)CNC([CH2-])=O)c1 | 225.0 |
| C=Cc1cccc([N]C(=O)COC)c1 | C=Cc1cccc([N-]C(=O)COC)c1 | 282.1 |
| C=Cc1cccc(NC(=O)[CH]OC)c1 | C=Cc1cccc(NC(=O)[CH-]OC)c1 | 148.1 |